**Calculated reaction energies (gas phase, 298.15 K, ±0.02 to 0.04 eV)**

{"reaction": "CC(C)(C)CNCC(C)(C)C + C -> CC(C)(C)C + CNCC(C)(C)C", "reaction_enthalpy_ev": 0.180}
{"reaction": "CC(C)(C)CNCC(C)(C)C + ClCl -> CC(C)(C)CNCC(C)(C)CCl + Cl", "reaction_enthalpy_ev": -1.256}
{"reaction": "CC(C)(C)CNCC(C)(C)C + ClCl -> CC(C)(C)CNC(Cl)C(C)(C)C + Cl", "reaction_enthalpy_ev": -1.589}
{"reaction": "Nc1cc(=O)cco1 + ClCl -> Nc1occc(=O)c1Cl + Cl", "reaction_enthalpy_ev": -1.205}
{"reaction": "Nc1cc(=O)cco1 + O[N+](=O)[O-] -> Nc1occc(=O)c1[N+](=O)[O-] + O", "reaction_enthalpy_ev": -1.141}
{"reaction": "Nc1cc(=O)cco1 + O[N+](=O)[O-] -> Nc1cc(=O)c([N+](=O)[O-])co1 + O", "reaction_enthalpy_ev": -0.926}
{"reaction": "Nc1cc(=O)cco1 + ClCl -> Nc1cc(=O)cc(Cl)o1 + Cl", "reaction_enthalpy_ev": -1.183}
{"reaction": "CN1C=CNC=C1 + Br -> CN1C=CNCC1Br", "reaction_enthalpy_ev": -0.918}
{"reaction": "CN1C=CNC=C1 + BrBr -> CN1C=CNC(Br)C1Br", "reaction_enthalpy_ev": -1.589}
{"reaction": "CN1C=CNC=C1 + [H][H] -> CN1C=CNCC1", "reaction_enthalpy_ev": -1.134}
{"reaction": "CN1C=CNC=C1 + Cl -> CN1C=CNC(Cl)C1", "reaction_enthalpy_ev": -0.695}
{"reaction": "C=CS(=O)(=O)CCc1ccccc1 + ClCl -> C=CS(=O)(=O)CC(Cl)c1ccccc1 + Cl", "reaction_enthalpy_ev": -1.225}
{"reaction": "C=CS(=O)(=O)CCc1ccccc1 + Cl -> CC(Cl)S(=O)(=O)CCc1ccccc1", "reaction_enthalpy_ev": -0.742}
{"reaction": "C=CS(=O)(=O)CCc1ccccc1 + O[N+](=O)[O-] -> C=CS(=O)(=O)CCc1ccccc1[N+](=O)[O-] + O", "reaction_enthalpy_ev": -1.215}
{"reaction": "C=CS(=O)(=O)CCc1ccccc1 + O -> O=S(=O)(CCO)CCc1ccccc1", "reaction_enthalpy_ev": -0.532}
{"reaction": "CC1CCC(C#N)CC1C(=O)Nc1ccccn1 + O -> CC1CCC(C#N)CC1C(=O)O + Nc1ccccn1", "reaction_enthalpy_ev": 0.171}
{"reaction": "CC1CCC(C#N)CC1C(=O)Nc1ccccn1 + C -> C#N + CC1CCC(C)C(C(=O)Nc2ccccn2)C1", "reaction_enthalpy_ev": 0.414}
{"reaction": "CC1CCC(C#N)CC1C(=O)Nc1ccccn1 + ClCl -> CC1CCC(C#N)CC1(Cl)C(=O)Nc1ccccn1 + Cl", "reaction_enthalpy_ev": -1.304}
{"reaction": "CC1CCC(C#N)CC1C(=O)Nc1ccccn1 + O -> CC1CCC(C(N)=O)CC1C(=O)Nc1ccccn1", "reaction_enthalpy_ev": -0.713}
{"reaction": "CSCCc1cccc(C(C)C)c1 + ClCl -> CSC(Cl)Cc1cccc(C(C)C)c1 + Cl", "reaction_enthalpy_ev": -1.282}
{"reaction": "CSCCc1cccc(C(C)C)c1 + O[N+](=O)[O-] -> CSCCc1cccc(C(C)C)c1[N+](=O)[O-] + O", "reaction_enthalpy_ev": -1.195}
{"reaction": "CSCCc1cccc(C(C)C)c1 + C -> CCC + CSCCc1cccc(C)c1", "reaction_enthalpy_ev": 0.185}
{"reaction": "CSCCc1cccc(C(C)C)c1 + OO -> CC(C)c1cccc(CCS(C)=O)c1 + O", "reaction_enthalpy_ev": -2.281}